Relaxed molecules: calculated positions (Å); atoms in the order of the SMILES, hydrogens last

atom x y z
C1 -1.288 -0.070 -2.254
C2 -1.201 -0.211 -0.736
C3 -1.303 -1.691 -0.372
C4 -2.359 0.555 -0.100
C5 0.149 0.366 -0.288
C6 0.424 0.349 1.211
C7 1.799 0.910 1.538
C8 2.919 -0.005 1.125
O9 2.812 -1.163 0.817
O10 4.114 0.624 1.163
H11 -1.221 0.978 -2.551
H12 -0.476 -0.612 -2.742
H13 -2.232 -0.467 -2.628
H14 -0.465 -2.253 -0.788
H15 -1.307 -1.843 0.707
H16 -2.227 -2.115 -0.769
H17 -2.288 1.622 -0.320
H18 -3.311 0.193 -0.492
H19 -2.380 0.429 0.982
H20 0.941 -0.190 -0.797
H21 0.211 1.402 -0.641
H22 0.361 -0.668 1.597
H23 -0.323 0.945 1.736
H24 1.961 1.880 1.067
H25 1.918 1.070 2.612
H26 4.773 -0.037 0.918

SMILES: CC(C)(C)CCCC(=O)O

---

atom x y z
C1 0.769 0.150 2.379
C2 -0.054 -0.350 1.232
O3 -0.431 -1.482 1.074
O4 -0.336 0.653 0.373
C5 -1.117 0.282 -0.768
C6 -0.239 -0.315 -1.847
N7 0.661 0.747 -2.359
O8 1.831 0.465 -2.271
H9 0.220 0.925 2.910
H10 1.687 0.595 2.002
H11 0.996 -0.672 3.047
H12 -1.882 -0.433 -0.475
H13 -1.573 1.204 -1.113
H14 -0.869 -0.601 -2.693
H15 0.339 -1.165 -1.490

SMILES: CC(=O)OCCN=O